**Calculated reaction enthalpies from bond strengths (isolated molecules, 298.15 K, bond dissociation enthalpies in kJ/mol, machine-learned potential, ±2 kJ/mol)**

C=CC(O)CN + Br -> NCBr + C=CCO
Broken: C-C in C=CC(O)CN 278, Br-H in Br 365
Formed: C-Br in NCBr 285, C-H in C=CCO 333
ΔH = 643 - 618 = 25 kJ/mol

NCc1ccnc(CC(=O)O)n1 + N -> NCc1ccnc(CN)n1 + O=CO
Broken: C-C in NCc1ccnc(CC(=O)O)n1 344, N-H in N 449
Formed: C-N in NCc1ccnc(CN)n1 320, C-H in O=CO 412
ΔH = 793 - 732 = 61 kJ/mol